Computed bonds broken and formed (isolated molecules, 298.15 K, bond dissociation enthalpies in kJ/mol, from a machine-learned potential, ±2 kJ/mol)

CC(=O)Nc1cnno1 + ClCl -> CC(=O)Nc1onnc1Cl + Cl: ΔH -90 kJ/mol
  broken: C-H in CC(=O)Nc1cnno1 516, Cl-Cl in ClCl 242
  formed: C-Cl in CC(=O)Nc1onnc1Cl 417, H-Cl in Cl 431

COCCC(C)CO + Br -> CBr + COCCCCO: ΔH 27 kJ/mol
  broken: C-C in COCCC(C)CO 369, Br-H in Br 365
  formed: C-Br in CBr 294, C-H in COCCCCO 413